Computed bond dissociation enthalpies (gas phase, 298.15 K, from a machine-learned potential, ±1.9 kJ/mol)

C#CC=CC(=O)OC:

bond: radicals formed, bond dissociation enthalpy (kJ/mol)
- C-O: C#CC=CC([O])=O + [CH3], 371
- C-H: C#CC=CC(=O)O[CH2] + [H], 415
- C-O: C#CC=C[C]=O + C[O], 419
- C-H: C#C[C]=CC(=O)OC + [H], 430
- C-C: [CH]=CC#C + CO[C]=O, 450
- C-H: C#CC=[C]C(=O)OC + [H], 478
- C-H: [C]#CC=CC(=O)OC + [H], 554
- C-C: [C]#C + [CH]=CC(=O)OC, 583

C#CC=CC(C)(C)C:

- C-C: C#CC=C[C](C)C + [CH3], 288
- C-C: [CH]=CC#C + C[C](C)C, 421
- C-H: C#C[C]=CC(C)(C)C + [H], 422
- C-H: C#CC=CC([CH2])(C)C + [H], 428
- C-H: C#CC=[C]C(C)(C)C + [H], 459
- C-H: [C]#CC=CC(C)(C)C + [H], 543
- C-C: [C]#C + [CH]=CC(C)(C)C, 578